Computed tautomers (isolated molecules, 298.15 K, ±0.3 to 0.8 kcal/mol)

{"tautomer_a": "NC(O)=NCCl", "tautomer_b": "NC(=O)NCCl", "delta_h_a_to_b_kcal_per_mol": -12.6, "delta_g_a_to_b_kcal_per_mol": -12.8}
{"tautomer_a": "N=C(O)NCCl", "tautomer_b": "NC(=O)NCCl", "delta_h_a_to_b_kcal_per_mol": -14.6, "delta_g_a_to_b_kcal_per_mol": -14.5}
{"tautomer_a": "CS(=O)(=O)C1CC(Cc2ccccc2)CC=C1O", "tautomer_b": "CS(=O)(=O)C1CC(Cc2ccccc2)CCC1=O", "delta_h_a_to_b_kcal_per_mol": -7.5, "delta_g_a_to_b_kcal_per_mol": -7.7}
{"tautomer_a": "CS(=O)(=O)C1=C(O)CCC(Cc2ccccc2)C1", "tautomer_b": "CS(=O)(=O)C1CC(Cc2ccccc2)CCC1=O", "delta_h_a_to_b_kcal_per_mol": -2.4, "delta_g_a_to_b_kcal_per_mol": -2.7}
{"tautomer_a": "C=C(C)c1ccc(N=C(C)O)cc1", "tautomer_b": "C=C(C)c1ccc(NC(C)=O)cc1", "delta_h_a_to_b_kcal_per_mol": -10.0, "delta_g_a_to_b_kcal_per_mol": -10.3}
{"tautomer_a": "CC(=O)N=C1C=CC(=C(C)C)C=C1", "tautomer_b": "C=C(C)c1ccc(NC(C)=O)cc1", "delta_h_a_to_b_kcal_per_mol": -21.6, "delta_g_a_to_b_kcal_per_mol": -20.7}
{"tautomer_a": "C=C(O)Nc1ccc(C(=C)C)cc1", "tautomer_b": "C=C(C)c1ccc(NC(C)=O)cc1", "delta_h_a_to_b_kcal_per_mol": -24.0, "delta_g_a_to_b_kcal_per_mol": -24.7}
{"tautomer_a": "C=C(O)N=C1C=CC(=C(C)C)C=C1", "tautomer_b": "C=C(C)c1ccc(NC(C)=O)cc1", "delta_h_a_to_b_kcal_per_mol": -37.8, "delta_g_a_to_b_kcal_per_mol": -37.7}